## Effects of one substituent, computed (gas phase, 298.15 K, ±2 kJ/mol)

### Bond dissociation enthalpy

substituent: molecule, product, bond dissociation enthalpy (kJ/mol)
- carboxy: C=Cc1ccc(C(=O)O)[nH]1, C=Cc1[c]cc(C(=O)O)[nH]1 + [H], 500.9
- cyano: C=Cc1ccc(C#N)[nH]1, C=Cc1[c]cc(C#N)[nH]1 + [H], 502.8
- aminomethyl: C=Cc1ccc(CN)[nH]1, C=Cc1[c]cc(CN)[nH]1 + [H], 498.9
- methyl: C=Cc1ccc(C)[nH]1, C=Cc1[c]cc(C)[nH]1 + [H], 499.3
- formyl: C=Cc1ccc(C=O)[nH]1, C=Cc1[c]cc(C=O)[nH]1 + [H], 500.7
- ethyl: C=Cc1ccc(CC)[nH]1, C=Cc1[c]cc(CC)[nH]1 + [H], 499.2
- benzyl: C=Cc1ccc(Cc2ccccc2)[nH]1, C=Cc1[c]cc(Cc2ccccc2)[nH]1 + [H], 498.9
- acetyl: C=Cc1ccc(C(C)=O)[nH]1, C=Cc1[c]cc(C(C)=O)[nH]1 + [H], 500.0
- nitro: C=Cc1ccc([N+](=O)[O-])[nH]1, C=Cc1[c]cc([N+](=O)[O-])[nH]1 + [H], 502.5
- tert-butyl: C=Cc1ccc(C(C)(C)C)[nH]1, C=Cc1[c]cc(C(C)(C)C)[nH]1 + [H], 499.0
- H: C=Cc1ccc[nH]1, C=Cc1[c]cc[nH]1 + [H], 499.7
- fluoro: C=Cc1ccc(F)[nH]1, C=Cc1[c]cc(F)[nH]1 + [H], 500.4

substituent: molecule, product, bond dissociation enthalpy (kJ/mol)
- H: COC(=O)OCC(C)=O, CO[C]=O + CC(=O)C[O], 423.3
- 4-methylphenyl: CC(=O)COC(=O)OCc1ccc(C)cc1, CC(=O)C[O] + Cc1ccc(CO[C]=O)cc1, 424.8
- trimethylsilyl: CC(=O)COC(=O)OC[Si](C)(C)C, CC(=O)C[O] + C[Si](C)(C)CO[C]=O, 423.9
- phenoxy: CC(=O)COC(=O)OCOc1ccccc1, CC(=O)C[O] + O=[C]OCOc1ccccc1, 423.0
- 2-thienyl: CC(=O)COC(=O)OCc1cccs1, CC(=O)C[O] + O=[C]OCc1cccs1, 422.2
- methyl: CCOC(=O)OCC(C)=O, CCO[C]=O + CC(=O)C[O], 422.8
- ethyl: CCCOC(=O)OCC(C)=O, CCCO[C]=O + CC(=O)C[O], 423.3

### Imine formation with methylamine with CN

substituent: molecule, product, reaction enthalpy (kJ/mol)
- 4-methoxyphenyl: COc1ccc(CC(=O)C(O)CC#N)cc1, CN=C(Cc1ccc(OC)cc1)C(O)CC#N + O, -8.6
- 4-chlorophenyl: N#CCC(O)C(=O)Cc1ccc(Cl)cc1, CN=C(Cc1ccc(Cl)cc1)C(O)CC#N + O, -11.1
- methoxycarbonyl: COC(=O)CC(=O)C(O)CC#N, CN=C(CC(=O)OC)C(O)CC#N + O, -18.0
- nitro: N#CCC(O)C(=O)C[N+](=O)[O-], CN=C(C[N+](=O)[O-])C(O)CC#N + O, -19.6
- allyl: C=CCCC(=O)C(O)CC#N, C=CCCC(=NC)C(O)CC#N + O, -7.6
- H: CC(=O)C(O)CC#N, CN=C(C)C(O)CC#N + O, -12.7
- difluoromethyl: N#CCC(O)C(=O)CC(F)F, CN=C(CC(F)F)C(O)CC#N + O, -13.3